**Reaction thermochemistry, calculated (isolated molecules, 298.15 K, ±0.6 kcal/mol)**

| reaction | type | ΔH (kcal/mol) |
| --- | --- | --- |
| C#CCC(O)C(=O)CO + C#N → C#CCC(O)C(O)(C#N)CO | addition of hydrogen cyanide to the carbonyl group | -12.6 |
| C#CCC(O)C(=O)CO + O → C#CCC(O)C(O)(O)CO | hydration of the carbonyl group | -7.3 |
| C#CCC(O)C(=O)CO → C#CCC(O)C(=O)C=O + [H][H] | loss of hydrogen from the alcohol | 24.0 |
| C#CCC(O)C(=O)CO + ClCl → C#CC(Cl)C(O)C(=O)CO + Cl | chlorination of a saturated carbon | -25.4 |
| C#CCC(O)C(=O)CO + NO → C#CCC(O)C(CO)=NO + O | oxime formation | -8.9 |
| C#CCC(O)C(=O)CO + CN → C#CCC(O)C(CO)=NC + O | imine formation with methylamine | -0.9 |
| C#CCC(O)C(=O)CO + [H][H] → C=CCC(O)C(=O)CO | hydrogenation of the C#C bond to C=C | -41.2 |
| C#CCC(O)C(=O)CO + CO → C#CCC(O)C(O)(CO)OC | addition of methanol to the carbonyl group | -8.6 |
| C=CC(O)C(=O)CO + C → C=CC + O=C(CO)CO | exchange of groups with methane | 4.7 |
| C=CC(O)C(=O)CO + NO → C=CC(O)C(CO)=NO + O | oxime formation | -8.0 |
| C=CC(O)C(=O)CO + C=CC=C → O=C(CO)C(O)C1CC=CCC1 | Diels-Alder reaction with 1,3-butadiene | -41.2 |
| C=CC(O)C(=O)CO + Br → O=C(CO)C(O)CCBr | addition of hydrogen bromide to the C=C bond | -18.4 |
| C=CC(O)C(=O)CO + C#N → C=CC(O)C(O)(C#N)CO | addition of hydrogen cyanide to the carbonyl group | -11.2 |
| C=CC(O)C(=O)CO → C=CC(=O)C(=O)CO + [H][H] | loss of hydrogen from the alcohol | 18.1 |
| C=CC(O)C(=O)CO + Br → CC(Br)C(O)C(=O)CO | addition of hydrogen bromide to the C=C bond | -19.5 |
| C=CC(O)C(=O)CO + ClCl → C=CC(O)(Cl)C(=O)CO + Cl | chlorination of a saturated carbon | -32.0 |
| C=CCC(O)C(=O)CO + C → C=C + CCC(O)C(=O)CO | exchange of groups with methane | 5.1 |
| C=CCC(O)C(=O)CO + Br → CC(Br)CC(O)C(=O)CO | addition of hydrogen bromide to the C=C bond | -19.7 |
| C=CCC(O)C(=O)CO + Br → O=C(CO)C(O)CCCBr | addition of hydrogen bromide to the C=C bond | -17.0 |
| C=CCC(O)C(=O)CO + C=CC=C → O=C(CO)C(O)CC1CC=CCC1 | Diels-Alder reaction with 1,3-butadiene | -39.2 |
| C=CCC(O)C(=O)CO + O → CC(O)CC(O)C(=O)CO | addition of water to the C=C bond | -13.7 |
| C=CCC(O)C(=O)CO → C=CC=CC(=O)CO + O | loss of water | 4.7 |
| C=CCC(O)C(=O)CO + ClCl → C=CCC(O)(Cl)C(=O)CO + Cl | chlorination of a saturated carbon | -32.9 |
| C=CCC(O)C(=O)CO → C=CCC(=O)C(=O)CO + [H][H] | loss of hydrogen from the alcohol | 20.6 |
| CC(C)C(O)C(=O)CO + C#N → CC(C)C(O)C(O)(C#N)CO | addition of hydrogen cyanide to the carbonyl group | -9.5 |
| CC(C)C(O)C(=O)CO → CC(C)=CC(=O)CO + O | loss of water | 7.1 |
| CC(C)C(O)C(=O)CO + O → CC(C)C(O)C(O)(O)CO | hydration of the carbonyl group | -5.4 |
| CC(C)C(O)C(=O)CO + CO → COC(O)(CO)C(O)C(C)C | addition of methanol to the carbonyl group | -6.0 |
| CC(C)C(O)C(=O)CO + C → CC(=O)C(O)C(C)C + CO | exchange of groups with methane | 5.4 |
| CC(C)C(O)C(=O)CO + C → CC + CCC(O)C(=O)CO | exchange of groups with methane | 4.4 |
| CC(C)C(O)C(=O)CO + [H][H] → CC(C)C(O)C(O)CO | hydrogenation of the C=O bond | -14.6 |